## Electron affinities of radicals (calculated, gas phase, 298.15 K, machine-learned potential, ±1.9 kJ/mol)

radical        anion           electron affinity (kJ/mol)
CC#CCC[CH]C=O  CC#CCC[CH-]C=O  181.6
CC#CCCC[O]     CC#CCCC[O-]     188.8